Tautomers, calculated (gas phase, 298.15 K, ±0.014 to 0.04 eV):

| tautomer A | tautomer B | ΔH (A to B) (eV) | ΔG (A to B) (eV) |
| --- | --- | --- | --- |
| N#Cc1ccc(C=C(O)c2nnsn2)cc1 | N#Cc1ccc(CC(=O)c2nnsn2)cc1 | 0.008 | -0.010 |
| N#Cc1cccc(NC(=N)O)c1 | N#Cc1cccc(NC(N)=O)c1 | -0.655 | -0.664 |
| N#Cc1cccc(N=C(N)O)c1 | N#Cc1cccc(NC(N)=O)c1 | -0.473 | -0.478 |
| N#Cc1cc[nH]c(=Nc2cnc(F)nc2Br)c1 | N#Cc1ccnc(Nc2cnc(F)nc2Br)c1 | -0.431 | -0.433 |
| N#CC1C=CSC1=N | N#Cc1ccsc1N | -0.791 | -0.786 |
| N#Cc1cnn[nH]1 | N#Cc1cn[nH]n1 | -0.195 | -0.191 |
| N#Cc1c[nH]nn1 | N#Cc1cn[nH]n1 | -0.135 | -0.133 |
| N#Cc1c[nH]c(C(=O)O)cc1=N | N#Cc1cnc(C(=O)O)cc1N | -0.718 | -0.721 |
| N#Cc1cnnc(C#CC(C(=O)O)=C(O)C2C=CC(=S)N=C2)n1 | N#Cc1cnnc(C#CC(C(=O)O)C(=O)c2ccc(S)nc2)n1 | -0.858 | -0.924 |
| N#Cc1cnnc(C#CC(C(=O)C2C=CC(=S)N=C2)=C(O)O)n1 | N#Cc1cnnc(C#CC(C(=O)O)C(=O)c2ccc(S)nc2)n1 | -1.116 | -1.163 |
| N#Cc1cnnc(C#CC(C(=O)O)C(O)=C2C=CC(=S)N=C2)n1 | N#Cc1cnnc(C#CC(C(=O)O)C(=O)c2ccc(S)nc2)n1 | -1.096 | -1.118 |
| N#Cc1cnnc(C#CC(C(=O)O)C(=O)c2ccc(=S)[nH]c2)n1 | N#Cc1cnnc(C#CC(C(=O)O)C(=O)c2ccc(S)nc2)n1 | -0.034 | -0.054 |
| N#Cc1cnnc(C=CC2CCc3nn[nH]c3C2)n1 | N#Cc1cnnc(C=CC2CCc3n[nH]nc3C2)n1 | -0.180 | -0.178 |
| N#Cc1cnnc(C=CC2CCc3[nH]nnc3C2)n1 | N#Cc1cnnc(C=CC2CCc3n[nH]nc3C2)n1 | -0.175 | -0.173 |